Enthalpies of homolysis, calculated (isolated molecules, 298.15 K, some bonds left out, ±1.9 kJ/mol):

C#CCN(C)N=O:

bond,radicals formed,enthalpy of homolysis (kJ/mol)
N-N,C#CC[N]C + [N]=O,191.4
C-N,C#C[CH2] + C[N]N=O,231.3
C-N,C#CC[N]N=O + methyl radical ([CH3]),291.0
C-H,C#C[CH]N(C)N=O + hydrogen atom ([H]),333.5
C-H,C#CCN([CH2])N=O + hydrogen atom ([H]),379.1
C-C,[C]#C + [CH2]N(C)N=O,466.0
C-H,[C]#CCN(C)N=O + hydrogen atom ([H]),559.1

C=C(C)CN(C)N=O:

bond,radicals formed,enthalpy of homolysis (kJ/mol)
N-N,C=C(C)C[N]C + [N]=O,196.2
C-N,[CH2]C(=C)C + C[N]N=O,238.1
C-N,C=C(C)C[N]N=O + methyl radical ([CH3]),292.2
C-H,C=C(C)[CH]N(C)N=O + hydrogen atom ([H]),354.6
C-C,C=[C]C + [CH2]N(C)N=O,370.8
C-H,[CH2]C(=C)CN(C)N=O + hydrogen atom ([H]),373.1
C-H,[CH2]N(CC(=C)C)N=O + hydrogen atom ([H]),376.3
C-C,C=[C]CN(C)N=O + methyl radical ([CH3]),426.0
C-H,[CH]=C(C)CN(C)N=O + hydrogen atom ([H]),469.7

C=CCCN(C)N=O:

bond,radicals formed,enthalpy of homolysis (kJ/mol)
N-N,C=CCC[N]C + [N]=O,192.2
C-C,allyl radical ([CH2]C=C) + [CH2]N(C)N=O,270.2
C-N,C=CCC[N]N=O + methyl radical ([CH3]),286.6
C-N,[CH2]CC=C + C[N]N=O,292.1
C-H,C=C[CH]CN(C)N=O + hydrogen atom ([H]),360.1
C-H,[CH2]N(CCC=C)N=O + hydrogen atom ([H]),377.3
C-C,vinyl radical ([CH]=C) + [CH2]CN(C)N=O,422.5
C-H,C=[C]CCN(C)N=O + hydrogen atom ([H]),450.5
C-H,[CH]=CCCN(C)N=O + hydrogen atom ([H]),467.1

C=CCN(C)N=O:

bond,radicals formed,enthalpy of homolysis (kJ/mol)
N-N,C=CC[N]C + [N]=O,194.2
C-N,allyl radical ([CH2]C=C) + C[N]N=O,228.5
C-N,C=CC[N]N=O + methyl radical ([CH3]),290.1
C-H,C=C[CH]N(C)N=O + hydrogen atom ([H]),339.5
C-C,vinyl radical ([CH]=C) + [CH2]N(C)N=O,375.5
C-H,[CH2]N(CC=C)N=O + hydrogen atom ([H]),376.6
C-H,C=[C]CN(C)N=O + hydrogen atom ([H]),458.2
C-H,[CH]=CCN(C)N=O + hydrogen atom ([H]),468.6